Calculated isomers (gas phase, 298.15 K, ±0.9 kJ/mol)

C4H6ClF

| isomer | enthalpy above the lowest of these (kJ/mol) |
| --- | --- |
| FC[C@@H]1C[C@@H]1Cl | 1.6 |
| FC[C@@H]1C[C@H]1Cl | 0.0 |

C8H16F3NO2Si

| isomer | enthalpy above the lowest of these (kJ/mol) |
| --- | --- |
| CO/C(C[Si](C)(C)C)=N\COC(F)(F)F | 18.7 |
| CO/C(C[Si](C)(C)C)=N/COC(F)(F)F | 0.0 |

C12H20S

| isomer | enthalpy above the lowest of these (kJ/mol) |
| --- | --- |
| C1C[C@@H]2CCC[C@]23CCSC[C@H]3C1 | 65.8 |
| C1C[C@@H]2CCC[C@@]23CCSC[C@@H]3C1 | 0.0 |
| C1C[C@@H]2CCC[C@@]23CCSC[C@H]3C1 | 10.5 |
| C1C[C@@H]2CCC[C@]23CCSC[C@@H]3C1 | 32.2 |

C6H8ClN

| isomer | enthalpy above the lowest of these (kJ/mol) |
| --- | --- |
| Cl/N=C/C=C\C1CC1 | 9.0 |
| Cl/N=C\C=C/C1CC1 | 13.4 |
| Cl/N=C/C=C/C1CC1 | 0.0 |
| Cl/N=C\C=C\C1CC1 | 1.8 |

C9H11NO2S

| isomer | enthalpy above the lowest of these (kJ/mol) |
| --- | --- |
| CC(=O)[C@@H]1NC[C@@H](O)c2sccc21 | 5.9 |
| CC(=O)[C@@H]1NC[C@H](O)c2sccc21 | 0.0 |

C4H10N2O

| isomer | enthalpy above the lowest of these (kJ/mol) |
| --- | --- |
| NCC/N=C/CO | 0.0 |
| NCC/N=C\CO | 17.6 |